**Enthalpies of isomers, calculated (isolated molecules, 298.15 K)**

C9H10O4 (±0.02 eV)

{"isomer": "C#CC[C@@H](C=C)OC(=O)CC(=O)O", "delta_h_relative_to_the_lowest_isomer_listed_ev": 0.950}
{"isomer": "C=C[C@@H](C#CC)OC(=O)CC(=O)O", "delta_h_relative_to_the_lowest_isomer_listed_ev": 0.939}
{"isomer": "CC(=O)O[C@@H](CC=O)c1ccco1", "delta_h_relative_to_the_lowest_isomer_listed_ev": 0.000}
{"isomer": "C#C[C@@H](C=C)OC(=O)COC(C)=O", "delta_h_relative_to_the_lowest_isomer_listed_ev": 1.479}

C14H26N4O4S (±0.04 eV)

{"isomer": "COC[C@@H]1OC[C@@](NC(C)=O)(C(=O)NC2NCCN2)C[C@@H]1SC", "delta_h_relative_to_the_lowest_isomer_listed_ev": 0.000}
{"isomer": "CN([C@@H]1CCCNC1)S(=O)(=O)[C@@]12CC[C@@H]1CCC[C@]2(N)[N+](=O)[O-]", "delta_h_relative_to_the_lowest_isomer_listed_ev": 3.405}

C11H10FNO3 (±0.011 eV)

{"isomer": "O=C(O)C[C@@H]1C(=O)N[C@H]1c1ccc(F)cc1", "delta_h_relative_to_the_lowest_isomer_listed_ev": 0.030}
{"isomer": "O=C(O)C[C@@H]1C(=O)N[C@@H]1c1ccc(F)cc1", "delta_h_relative_to_the_lowest_isomer_listed_ev": 0.000}